Conformers of C=C[C@H](CCl)O/C=C\C=O, computed (isolated molecules, atoms numbered as in the SMILES, hydrogens last, ±0.4 kJ/mol):

conformer,shape,relative energy (kJ/mol)
1,C1-C2-C3-C4 -121°; C2-C3-C4-Cl5 67°; C2-C3-O6-C7 -69°; C3-O6-C7-C8 178°; C7-C8-C9-O10 -180°,0.00
2,C1-C2-C3-C4 121°; C2-C3-C4-Cl5 173°; C2-C3-O6-C7 -140°; C3-O6-C7-C8 -176°; C7-C8-C9-O10 -179°,0.38
3,C1-C2-C3-C4 115°; C2-C3-C4-Cl5 -61°; C2-C3-O6-C7 -76°; C3-O6-C7-C8 175°; C7-C8-C9-O10 179°,3.95
4,C1-C2-C3-C4 -113°; C2-C3-C4-Cl5 -59°; C2-C3-O6-C7 -163°; C3-O6-C7-C8 -161°; C7-C8-C9-O10 -178°,6.06